Molecules relaxed and distorted, computed positions (nm). Atoms in the order of the SMILES, hydrogens last

**CC#C[C@@H]1O[C@@H]1c1ccco1**

Relaxed:
atom x y z
C1 0.1988 -0.2779 -0.0182
C2 0.0983 -0.1923 -0.0801
C3 0.0160 -0.1205 -0.1311
C4 -0.0835 -0.0360 -0.1917
O5 -0.0434 0.0970 -0.2281
C6 -0.1370 0.0831 -0.1221
C7 -0.0904 0.1237 0.0108
C8 0.0321 0.1493 0.0632
C9 0.0098 0.1833 0.2005
C10 -0.1239 0.1755 0.2202
O11 -0.1873 0.1394 0.1053
H12 0.2175 -0.2471 0.0844
H13 0.2926 -0.2726 -0.0734
H14 0.1657 -0.3815 -0.0174
H15 -0.1477 -0.0835 -0.2649
H16 -0.2386 0.1130 -0.1459
H17 0.1252 0.1444 0.0097
H18 0.0834 0.2103 0.2740
H19 -0.1872 0.1920 0.3053

506.2 kJ/mol higher:
atom x y z
C1 0.1921 -0.2907 -0.0215
C2 0.1000 -0.2003 -0.0803
C3 0.0116 -0.1249 -0.1363
C4 -0.0699 -0.0448 -0.2032
O5 -0.0538 0.0918 -0.2246
C6 -0.1408 0.0901 -0.1290
C7 -0.0954 0.1221 0.0189
C8 0.0306 0.1461 0.0831
C9 0.0148 0.1764 0.2043
C10 -0.1203 0.1782 0.2160
O11 -0.1904 0.1498 0.0982
H12 0.2129 -0.2521 0.0830
H13 0.2887 -0.2696 -0.0588
H14 0.1709 -0.3817 -0.0155
H15 -0.1651 -0.0931 -0.2644
H16 -0.2447 0.1099 -0.1437
H17 0.1472 0.1438 0.0113
H18 0.0779 0.2057 0.2819
H19 -0.1759 0.1947 0.3223

**CC(=O)ONC(=O)Nc1ccc(C(F)(F)F)cc1**

205.8 kJ/mol higher:
atom x y z
C1 -0.0878 0.4795 0.0827
C2 0.0467 0.4182 0.0223
O3 0.1595 0.4358 0.0607
O4 0.0086 0.3207 -0.0734
N5 0.1373 0.2685 -0.1269
C6 0.1450 0.1322 -0.0970
O7 0.2498 0.0768 -0.1043
N8 0.0353 0.0651 -0.0722
C9 0.0058 -0.0699 -0.0347
C10 0.1160 -0.1604 -0.0328
C11 0.0846 -0.3005 -0.0088
C12 -0.0431 -0.3363 0.0199
C13 -0.0780 -0.4816 0.0523
F14 0.0233 -0.5411 0.1191
F15 -0.1810 -0.4909 0.1219
F16 -0.0979 -0.5454 -0.0576
C17 -0.1487 -0.2463 0.0234
C18 -0.1195 -0.1060 -0.0124
H19 -0.1592 0.4789 -0.0002
H20 -0.1173 0.3986 0.1544
H21 -0.0596 0.5625 0.1258
H22 0.2108 0.3224 -0.0934
H23 -0.0549 0.1202 -0.0715
H24 0.2101 -0.1278 -0.0526
H25 0.1668 -0.3729 0.0106
H26 -0.2448 -0.2744 0.0368
H27 -0.2039 -0.0362 -0.0038

Relaxed:
atom x y z
C1 -0.0855 0.4719 0.0805
C2 0.0416 0.4152 0.0261
O3 0.1532 0.4410 0.0611
O4 0.0146 0.3257 -0.0739
N5 0.1320 0.2657 -0.1277
C6 0.1467 0.1292 -0.0939
O7 0.2562 0.0786 -0.1015
N8 0.0295 0.0666 -0.0637
C9 0.0105 -0.0694 -0.0357
C10 0.1144 -0.1626 -0.0326
C11 0.0855 -0.2952 -0.0030
C12 -0.0447 -0.3357 0.0234
C13 -0.0742 -0.4799 0.0502
F14 0.0265 -0.5406 0.1140
F15 -0.1841 -0.4954 0.1252
F16 -0.0949 -0.5486 -0.0632
C17 -0.1481 -0.2428 0.0199
C18 -0.1204 -0.1104 -0.0092
H19 -0.1584 0.4864 0.0013
H20 -0.1267 0.4019 0.1530
H21 -0.0637 0.5656 0.1305
H22 0.2122 0.3181 -0.0932
H23 -0.0526 0.1245 -0.0640
H24 0.2153 -0.1313 -0.0527
H25 0.1658 -0.3672 0.0000
H26 -0.2495 -0.2735 0.0406
H27 -0.2008 -0.0379 -0.0115

**CS[C@@H](C=O)Cc1ccc(F)cc1**

857.1 kJ/mol higher:
atom x y z
C1 -0.0138 0.2932 0.2467
S2 0.1147 0.2771 0.1239
C3 0.0882 0.1083 0.0534
C4 0.1492 0.0163 0.1796
O5 0.0588 -0.0271 0.2423
C6 -0.0396 0.0799 -0.0039
C7 -0.0410 -0.0532 -0.0686
C8 -0.0747 -0.1479 -0.0241
C9 -0.0611 -0.2999 -0.0935
C10 -0.0332 -0.2702 -0.2305
F11 -0.0435 -0.3818 -0.3131
C12 -0.0148 -0.1582 -0.2924
C13 -0.0022 -0.0224 -0.2216
H14 -0.1226 0.2766 0.2059
H15 -0.0012 0.1942 0.3219
H16 0.0142 0.3770 0.3243
H17 0.1612 0.1172 -0.0253
H18 0.2575 0.0203 0.1740
H19 -0.1130 0.0766 0.0843
H20 -0.0719 0.1735 -0.0586
H21 -0.0939 -0.1674 0.0793
H22 -0.1088 -0.3786 -0.0468
H23 0.0008 -0.1554 -0.4012
H24 0.0123 0.0604 -0.2518

Relaxed:
atom x y z
C1 -0.0091 0.2823 0.2525
S2 0.1172 0.2817 0.1239
C3 0.0953 0.1144 0.0553
C4 0.1404 0.0233 0.1666
O5 0.0643 -0.0358 0.2395
C6 -0.0448 0.0846 0.0029
C7 -0.0469 -0.0417 -0.0791
C8 -0.0744 -0.1654 -0.0206
C9 -0.0728 -0.2822 -0.0960
C10 -0.0430 -0.2735 -0.2306
F11 -0.0413 -0.3859 -0.3042
C12 -0.0152 -0.1530 -0.2925
C13 -0.0174 -0.0373 -0.2153
H14 -0.1090 0.2828 0.2098
H15 0.0025 0.1972 0.3194
H16 0.0060 0.3742 0.3085
H17 0.1687 0.1106 -0.0256
H18 0.2494 0.0197 0.1828
H19 -0.1129 0.0754 0.0874
H20 -0.0774 0.1692 -0.0577
H21 -0.0963 -0.1702 0.0852
H22 -0.0941 -0.3784 -0.0519
H23 0.0069 -0.1506 -0.3981
H24 0.0034 0.0580 -0.2623